## Computed bond dissociation enthalpies of N#Cc1cc(-c2ccccc2)n[nH]1 (gas phase, 298.15 K, machine-learned potential, ±0.6 kcal/mol)

{"bond": "C-C", "radicals_formed": "[C]#N + [c]1cc(-c2ccccc2)n[nH]1", "bond_dissociation_enthalpy_kcal_per_mol": 138.1}
{"bond": "C-C", "radicals_formed": "N#Cc1c[c]n[nH]1 + [c]1ccccc1", "bond_dissociation_enthalpy_kcal_per_mol": 125.0}
{"bond": "C-H", "radicals_formed": "N#Cc1[c]c(-c2ccccc2)n[nH]1 + [H]", "bond_dissociation_enthalpy_kcal_per_mol": 121.2}
{"bond": "C-H", "radicals_formed": "N#Cc1cc(-c2[c]cccc2)n[nH]1 + [H]", "bond_dissociation_enthalpy_kcal_per_mol": 112.4}
{"bond": "C-H", "radicals_formed": "N#Cc1cc(-c2c[c]ccc2)n[nH]1 + [H]", "bond_dissociation_enthalpy_kcal_per_mol": 112.8}
{"bond": "C-H", "radicals_formed": "N#Cc1cc(-c2cc[c]cc2)n[nH]1 + [H]", "bond_dissociation_enthalpy_kcal_per_mol": 113.1}
{"bond": "N-H", "radicals_formed": "N#CC1=CC(c2ccccc2)=N[N]1 + [H]", "bond_dissociation_enthalpy_kcal_per_mol": 100.1}